Conformers (computed, isolated molecules, atoms numbered as in the SMILES, hydrogens last, ±0.004 eV):

**C[C@H](c1nc[nH]n1)[C@H](/C=N/O)CC(=O)N1CNC[C@H]2CCC[C@@H]21**

conformer: shape | energy above the lowest (eV)
1: C1-C2-C3-N4 143°; C1-C2-C8-C9 -46°; C2-C8-C9-N10 -108°; C9-N10-O11-H32 179°; C2-C8-C12-C13 -79° | 0.000
2: C1-C2-C3-N4 -77°; C1-C2-C8-C9 -59°; C2-C8-C9-N10 118°; C9-N10-O11-H32 -179°; C2-C8-C12-C13 179° | 0.009
3: C1-C2-C3-N4 133°; C1-C2-C8-C9 -57°; C2-C8-C9-N10 -65°; C9-N10-O11-H32 179°; C2-C8-C12-C13 -172° | 0.047
4: C1-C2-C3-N4 -38°; C1-C2-C8-C9 73°; C2-C8-C9-N10 127°; C9-N10-O11-H32 179°; C2-C8-C12-C13 -60° | 0.081
5: C1-C2-C3-N4 137°; C1-C2-C8-C9 -61°; C2-C8-C9-N10 -49°; C9-N10-O11-H32 -180°; C2-C8-C12-C13 -173° | 0.117

**C[C@H](c1nc[nH]n1)[C@@H](/C=N/O)CC(=O)N1CNC[C@H]2CCC[C@H]21**

1: C1-C2-C3-N4 -56°; C1-C2-C8-C9 51°; C2-C8-C9-N10 -122°; C9-N10-O11-H32 -179°; C2-C8-C12-C13 61° | 0.000
2: C1-C2-C3-N4 161°; C1-C2-C8-C9 68°; C2-C8-C9-N10 -119°; C9-N10-O11-H32 -179°; C2-C8-C12-C13 68° | 0.009
3: C1-C2-C3-N4 157°; C1-C2-C8-C9 66°; C2-C8-C9-N10 116°; C9-N10-O11-H32 -177°; C2-C8-C12-C13 165° | 0.021
4: C1-C2-C3-N4 -46°; C1-C2-C8-C9 -72°; C2-C8-C9-N10 112°; C9-N10-O11-H32 -178°; C2-C8-C12-C13 163° | 0.023
5: C1-C2-C3-N4 160°; C1-C2-C8-C9 66°; C2-C8-C9-N10 112°; C9-N10-O11-H32 -176°; C2-C8-C12-C13 165° | 0.042

**C=C[C@H](O/C=C/[SiH3])c1ccc(N)cc1**

1: C1-C2-C3-O4 132°; C2-C3-O4-C5 163°; C3-O4-C5-C6 2°; C2-C3-C8-C9 -98°; C10-C11-N12-H26 -156° | 0.000
2: C1-C2-C3-O4 132°; C2-C3-O4-C5 163°; C3-O4-C5-C6 2°; C2-C3-C8-C9 -97°; C10-C11-N12-H26 27° | 0.004
3: C1-C2-C3-O4 -122°; C2-C3-O4-C5 166°; C3-O4-C5-C6 2°; C2-C3-C8-C9 -92°; C10-C11-N12-H26 -27° | 0.016
4: C1-C2-C3-O4 -123°; C2-C3-O4-C5 165°; C3-O4-C5-C6 4°; C2-C3-C8-C9 91°; C10-C11-N12-H26 157° | 0.017
5: C1-C2-C3-O4 5°; C2-C3-O4-C5 82°; C3-O4-C5-C6 -6°; C2-C3-C8-C9 -130°; C10-C11-N12-H26 -156° | 0.039

**CCCOCOCC1CCC1**

1: C1-C2-C3-O4 65°; C2-C3-O4-C5 -176°; C3-O4-C5-O6 68°; O4-C5-O6-C7 64°; C5-O6-C7-C8 172° | 0.000
2: C1-C2-C3-O4 -60°; C2-C3-O4-C5 -175°; C3-O4-C5-O6 68°; O4-C5-O6-C7 72°; C5-O6-C7-C8 -86° | 0.030
3: C1-C2-C3-O4 -58°; C2-C3-O4-C5 -82°; C3-O4-C5-O6 -67°; O4-C5-O6-C7 -66°; C5-O6-C7-C8 179° | 0.050
4: C1-C2-C3-O4 -176°; C2-C3-O4-C5 -84°; C3-O4-C5-O6 -69°; O4-C5-O6-C7 -67°; C5-O6-C7-C8 179° | 0.053
5: C1-C2-C3-O4 62°; C2-C3-O4-C5 -178°; C3-O4-C5-O6 -67°; O4-C5-O6-C7 -72°; C5-O6-C7-C8 -89° | 0.064